Computed positions (bohr), a relaxed molecule. Atoms in the order of the SMILES, hydrogens last

## C=C(C)/C=C\c1cccc(C(=O)OC)c1

| atom | x (bohr) | y (bohr) | z (bohr) |
| --- | --- | --- | --- |
| C1 | -2.357 | -3.973 | -7.861 |
| C2 | -1.604 | -2.814 | -5.732 |
| C3 | -2.557 | -3.693 | -3.206 |
| C4 | 0.275 | -0.790 | -5.955 |
| C5 | 1.132 | 0.860 | -4.221 |
| C6 | 0.207 | 1.298 | -1.626 |
| C7 | -2.299 | 1.989 | -1.160 |
| C8 | -3.134 | 2.465 | 1.285 |
| C9 | -1.475 | 2.267 | 3.310 |
| C10 | 1.039 | 1.620 | 2.862 |
| C11 | 2.919 | 1.406 | 4.939 |
| O12 | 5.127 | 0.926 | 4.632 |
| O13 | 1.889 | 1.804 | 7.225 |
| C14 | 3.640 | 1.609 | 9.277 |
| C15 | 1.874 | 1.163 | 0.409 |
| H16 | -3.691 | -5.519 | -7.808 |
| H17 | -1.653 | -3.393 | -9.690 |
| H18 | -1.015 | -3.872 | -1.854 |
| H19 | -3.915 | -2.380 | -2.395 |
| H20 | -3.474 | -5.523 | -3.408 |
| H21 | 1.160 | -0.687 | -7.800 |
| H22 | 2.690 | 2.062 | -4.794 |
| H23 | -3.586 | 2.172 | -2.738 |
| H24 | -5.076 | 3.001 | 1.610 |
| H25 | -2.107 | 2.628 | 5.216 |
| H26 | 4.513 | -0.251 | 9.294 |
| H27 | 5.107 | 3.035 | 9.100 |
| H28 | 2.534 | 1.910 | 10.973 |
| H29 | 3.836 | 0.677 | 0.117 |

Angles: C1–C2–C3 120°, C1–C2–C4 118°, C3–C2–C4 122°, C2–C4–C5 130°, C4–C5–C6 129°, C5–C6–C7 121°, C5–C6–C15 120°, C7–C6–C15 119°, C6–C7–C8 121°, C7–C8–C9 120°, C8–C9–C10 119°, C9–C10–C11 122°, C9–C10–C15 120°, C11–C10–C15 118°, C10–C11–O12 124°, C10–C11–O13 112°, O12–C11–O13 123°, C11–O13–C14 114°, C6–C15–C10 121°